Proton affinities, calculated (gas phase, 298.15 K, ±3 kJ/mol)

CC(=O)Nc1cc(C(C)(C)C)nc(C(F)(F)F)c1

| ion formed | atom | proton affinity (kJ/mol) |
| --- | --- | --- |
| CC(=O)Nc1cc(C(C)(C)C)[nH+]c(C(F)(F)F)c1 | N | 948.7 |
| CC(=[OH+])Nc1cc(C(C)(C)C)nc(C(F)(F)F)c1 | O | 847.9 |

CC(=O)Oc1ccc(OC(C)=O)nc1

| ion formed | atom | proton affinity (kJ/mol) |
| --- | --- | --- |
| CC(=O)Oc1ccc(OC(C)=O)[nH+]c1 | N | 942.9 |
| CC(=O)Oc1ccc(OC(C)=[OH+])cn1 | O | 816.6 |

CSc1cc(Cc2ccccc2)ccc1C(N)=O

| ion formed | atom | proton affinity (kJ/mol) |
| --- | --- | --- |
| CSc1cc(Cc2ccccc2)ccc1C(N)=[OH+] | O | 937.4 |

O=C(CBr)NO

| ion formed | atom | proton affinity (kJ/mol) |
| --- | --- | --- |
| ONC(=[OH+])CBr | O | 830.9 |

CC(C)c1ccnc(CC(=O)c2ccccc2)n1

| ion formed | atom | proton affinity (kJ/mol) |
| --- | --- | --- |
| CC(C)c1ccnc(CC(=O)c2ccccc2)[nH+]1 | N | 975.2 |
| CC(C)c1cc[nH+]c(CC(=O)c2ccccc2)n1 | N | 972.1 |

Nc1ccc(C(=O)C(=O)F)cc1

| ion formed | atom | proton affinity (kJ/mol) |
| --- | --- | --- |
| Nc1ccc(C(=[OH+])C(=O)F)cc1 | O | 885.3 |
| [NH3+]c1ccc(C(=O)C(=O)F)cc1 | N | 831.3 |